# Effects of one substituent, calculated (isolated molecules, 298.15 K, ±2 kJ/mol)

## Bond dissociation enthalpy

| substituent | molecule | product | bond dissociation enthalpy (kJ/mol) |
| --- | --- | --- | --- |
| nitro | CC(=O)c1cccc(S(=O)(=O)NC[N+](=O)[O-])c1 | CC(=O)c1[c]c(S(=O)(=O)NC[N+](=O)[O-])ccc1 + [H] | 472 |
| hydroxymethyl | CC(=O)c1cccc(S(=O)(=O)NCCO)c1 | CC(=O)c1[c]c(S(=O)(=O)NCCO)ccc1 + [H] | 472 |
| formyl | CC(=O)c1cccc(S(=O)(=O)NCC=O)c1 | CC(=O)c1[c]c(S(=O)(=O)NCC=O)ccc1 + [H] | 473 |
| trifluoromethyl | CC(=O)c1cccc(S(=O)(=O)NCC(F)(F)F)c1 | CC(=O)c1[c]c(S(=O)(=O)NCC(F)(F)F)ccc1 + [H] | 474 |
| cyano | CC(=O)c1cccc(S(=O)(=O)NCC#N)c1 | CC(=O)c1[c]c(S(=O)(=O)NCC#N)ccc1 + [H] | 474 |
| tert-butyl | CC(=O)c1cccc(S(=O)(=O)NCC(C)(C)C)c1 | CC(=O)c1[c]c(S(=O)(=O)NCC(C)(C)C)ccc1 + [H] | 474 |
| methyl | CCNS(=O)(=O)c1cccc(C(C)=O)c1 | CCNS(=O)(=O)c1[c]c(C(C)=O)ccc1 + [H] | 474 |
| bromo | CC(=O)c1cccc(S(=O)(=O)NCBr)c1 | CC(=O)c1[c]c(S(=O)(=O)NCBr)ccc1 + [H] | 475 |

| substituent | molecule | product | bond dissociation enthalpy (kJ/mol) |
| --- | --- | --- | --- |
| H | CSC[Si](C)(C)C | C[S] + [CH2][Si](C)(C)C | 300 |
| dimethylphosphino | CP(C)CSC[Si](C)(C)C | CP(C)C[S] + [CH2][Si](C)(C)C | 301 |
| chloromethyl | C[Si](C)(C)CSCCCl | [CH2][Si](C)(C)C + [S]CCCl | 305 |
| 4-aminophenyl | C[Si](C)(C)CSCc1ccc(N)cc1 | [CH2][Si](C)(C)C + Nc1ccc(C[S])cc1 | 309 |
| acetyl | CC(=O)CSC[Si](C)(C)C | CC(=O)C[S] + [CH2][Si](C)(C)C | 312 |
| 4-fluorophenyl | C[Si](C)(C)CSCc1ccc(F)cc1 | [CH2][Si](C)(C)C + Fc1ccc(C[S])cc1 | 312 |
| 2-thienyl | C[Si](C)(C)CSCc1cccs1 | [CH2][Si](C)(C)C + [S]Cc1cccs1 | 315 |

## Oxidation of the sulfur atom with hydrogen peroxide with OO

| substituent | molecule | product | reaction enthalpy (kJ/mol) |
| --- | --- | --- | --- |
| dihydroxyboryl | OB(O)C1CS1 | O=S1CC1B(O)O + O | -228 |
| 4-aminophenyl | Nc1ccc(C2CS2)cc1 | Nc1ccc(C2CS2=O)cc1 + O | -215 |
| 4-methylphenyl | Cc1ccc(C2CS2)cc1 | Cc1ccc(C2CS2=O)cc1 + O | -215 |
| methoxycarbonyl | COC(=O)C1CS1 | COC(=O)C1CS1=O + O | -214 |
| propynyl | CC#CC1CS1 | CC#CC1CS1=O + O | -212 |
| tert-butyl | CC(C)(C)C1CS1 | CC(C)(C)C1CS1=O + O | -205 |
| vinyl | C=CC1CS1 | C=CC1CS1=O + O | -205 |
| bromo | BrC1CS1 | O=S1CC1Br + O | -203 |